# Computed bond strengths of C=CCNC(=O)OCS (isolated molecules, 298.15 K, ±0.02 eV)

bond: radicals formed, bond dissociation enthalpy (eV)
C-H: [CH]=CCNC(=O)OCS + [H] (hydrogen atom), 4.838
C-H: C=[C]CNC(=O)OCS + [H] (hydrogen atom), 4.736
N-H: C=CC[N]C(=O)OCS + [H] (hydrogen atom), 4.721
C-N: C=CC[NH] + O=[C]OCS, 4.476
C-O: C=CCN[C]=O + [O]CS, 4.300
C-H: C=CCNC(=O)O[CH]S + [H] (hydrogen atom), 4.208
C-C: [CH]=C (vinyl radical) + [CH2]NC(=O)OCS, 4.088
S-H: C=CCNC(=O)OC[S] + [H] (hydrogen atom), 3.814
C-O: C=CCNC([O])=O + [CH2]S, 3.626
C-N: [CH2]C=C (allyl radical) + [NH]C(=O)OCS, 3.562
C-H: C=C[CH]NC(=O)OCS + [H] (hydrogen atom), 3.448
C-S: [CH2]OC(=O)NCC=C + [SH] (sulfanyl radical), 3.244